Conformers of N#CC(C#N)c1ccccc1C[C@H](O)NO, calculated (isolated molecules, atoms numbered as in the SMILES, hydrogens last, ±0.004 eV)

conformer	shape	ΔE (eV)
1	C2-C3-C6-C7 -116°; C10-C11-C12-C13 57°; C11-C12-C13-O14 -161°; C12-C13-O14-H25 -77°; C12-C13-N15-O16 79°; hydrogen bond O14-H···O16 2.14 Å; hydrogen bond O16-H···N1 2.00 Å	0.000
2	C2-C3-C6-C7 -119°; C10-C11-C12-C13 59°; C11-C12-C13-O14 -174°; C12-C13-O14-H25 -175°; C12-C13-N15-O16 176°	0.056
3	C2-C3-C6-C7 62°; C10-C11-C12-C13 -95°; C11-C12-C13-O14 -74°; C12-C13-O14-H25 175°; C12-C13-N15-O16 -60°	0.071
4	C2-C3-C6-C7 -115°; C10-C11-C12-C13 -79°; C11-C12-C13-O14 -163°; C12-C13-O14-H25 178°; C12-C13-N15-O16 178°	0.079
5	C2-C3-C6-C7 -125°; C10-C11-C12-C13 74°; C11-C12-C13-O14 -79°; C12-C13-O14-H25 -180°; C12-C13-N15-O16 -179°	0.083